## Geometry and vibrations, calculated (gas phase, Å, at the energy minimum)

### O=C(N[C@@H]1C[C@@H](Cl)CCN1C#CCl)[C@H]1CCN1CCO, C13H19Cl2N3O2

39
O=C(N[C@@H]1C[C@@H](Cl)CCN1C#CCl)[C@H]1CCN1CCO
N 1.94 -1.85 -0.24
H -2.38 -0.82 -0.68
H 0.90 -2.65 2.10
N -1.38 1.67 -0.40
C 1.92 -2.43 1.80
N -0.11 -0.18 0.42
H 3.39 -3.28 0.42
H -4.65 -0.34 0.05
C 2.32 -3.09 0.47
C -3.82 1.54 -0.61
Cl -4.24 0.87 2.00
C 0.92 -0.10 1.31
C -2.51 -0.38 0.31
O 0.94 0.63 2.28
H -2.50 -1.17 1.05
H -0.00 -0.87 -0.31
H -2.58 3.24 -1.06
Cl 1.88 4.31 -0.31
H 3.86 -1.37 -0.99
C 2.03 -1.09 1.03
C -1.33 0.55 0.57
H 1.85 1.46 -1.01
H -2.75 2.90 0.67
H -4.75 2.10 -0.52
O 2.63 0.90 -1.06
H 1.34 -0.20 -2.25
H 2.78 -2.25 -2.08
C -0.30 2.49 -0.36
H -1.35 0.94 1.59
C 2.81 -1.46 -1.33
H -3.75 1.16 -1.63
C 0.62 3.26 -0.36
H 2.99 0.00 -2.88
H 1.78 -3.98 0.15
H 2.59 -2.56 2.65
C 2.40 -0.16 -1.97
C -2.64 2.44 -0.32
C -3.85 0.34 0.32
H 2.98 -0.59 1.18

Frequencies (harmonic, cm-1): 19, 35, 51, 58, 66, 80, 87, 97, 118, 140, 142, 188, 202, 210, 229, 239, 271, 292, 300, 317, 329, 368, 378, 422, 449, 457, 481, 495, 520, 573, 594, 622, 640, 657, 696, 739, 765, 810, 818, 856, 888, 912, 916, 936, 965, 978, 987, 1019, 1036, 1070, 1072, 1076, 1095, 1104, 1114, 1132, 1151, 1167, 1175, 1208, 1212, 1221, 1230, 1240, 1251, 1255, 1268, 1271, 1308, 1311, 1315, 1328, 1330, 1350, 1359, 1361, 1388, 1398, 1404, 1415, 1422, 1445, 1467, 1481, 1487, 1494, 1509, 1512, 1525, 1547, 1762, 2301, 2959, 3004, 3015, 3018, 3029, 3047, 3053, 3063, 3066, 3067, 3088, 3097, 3111, 3112, 3114, 3118, 3164, 3556, 3791
Zero-point energy: 840 kJ/mol
Entropy at 298.15 K (vibrations below 60 cm^-1 counted as 60): 624.9 J/(mol K)
Rotational constants (GHz): 0.328, 0.207, 0.151

### O=C(N[C@@H]1C[C@H](Cl)CCN1C#CCl)[C@H]1CCN1CCO, C13H19Cl2N3O2

39
O=C(N[C@@H]1C[C@H](Cl)CCN1C#CCl)[C@H]1CCN1CCO
H 1.63 2.18 -0.36
O -0.62 2.92 -0.03
C -3.43 -0.18 -1.39
H -3.16 -3.95 1.84
H 4.05 1.75 -1.20
C -2.66 -0.94 0.88
C -2.73 -2.43 0.69
H -3.62 -0.58 1.29
H 3.49 0.82 2.42
H 2.24 -0.70 -1.20
Cl 4.91 -0.20 -2.14
C -2.24 1.19 -0.35
H 2.14 0.68 -2.30
C 2.40 0.38 -1.29
Cl 0.54 -3.01 2.40
C 3.28 1.08 1.38
N 1.88 0.75 1.10
O -3.16 -2.99 1.92
H -3.40 -0.94 -2.17
H -2.25 1.26 -2.54
C -2.96 1.24 -1.72
H 5.26 0.66 0.63
C 1.50 1.10 -0.29
C -0.84 1.75 -0.26
H -1.88 -0.70 1.60
N -2.35 -0.28 -0.38
H -3.71 2.01 -1.85
C 1.12 -1.58 1.84
H -0.20 -0.13 -0.61
N 0.13 0.82 -0.52
C 1.49 -0.48 1.50
H -4.42 -0.18 -0.92
H 4.15 -0.71 0.58
C 4.23 0.36 0.43
H 3.38 2.17 1.28
C 3.86 0.70 -1.00
H -2.84 1.65 0.44
H -1.75 -2.81 0.40
H -3.44 -2.67 -0.11

Frequencies (harmonic, cm-1): 14, 32, 37, 47, 54, 68, 87, 110, 131, 137, 139, 143, 172, 202, 226, 233, 239, 266, 305, 320, 335, 352, 361, 394, 421, 446, 466, 484, 517, 555, 598, 630, 653, 658, 712, 765, 792, 817, 834, 837, 874, 899, 913, 965, 967, 982, 990, 1024, 1043, 1054, 1057, 1090, 1112, 1123, 1128, 1140, 1167, 1180, 1183, 1194, 1212, 1217, 1222, 1240, 1253, 1258, 1270, 1274, 1280, 1291, 1299, 1317, 1330, 1341, 1358, 1363, 1379, 1379, 1390, 1395, 1427, 1471, 1482, 1493, 1494, 1498, 1504, 1525, 1532, 1546, 1760, 2297, 2965, 3000, 3003, 3027, 3041, 3048, 3049, 3052, 3071, 3077, 3080, 3094, 3105, 3109, 3114, 3126, 3168, 3549, 3863
Zero-point energy: 839 kJ/mol
Entropy at 298.15 K (vibrations below 60 cm^-1 counted as 60): 633.3 J/(mol K)
Rotational constants (GHz): 0.347, 0.177, 0.139